Torsional profiles, calculated (isolated molecules, the rest relaxed at each angle, atoms numbered as in the SMILES, hydrogens last, from a machine-learned potential, ±0.4 kJ/mol)

C=C(F)/C=C/C(F)F:

C4-C5-C6-F7 angle (degrees)	torsional energy (kJ/mol)
0	1
15	1
30	3
45	6
60	8
75	7
90	4
105	1
120	0
135	1
150	3
165	6
180	8
195	6
210	3
225	1
240	0
255	1
270	4
285	7
300	8
315	6
330	3
345	1

C#CC[C@@H]1CC[C@@H](O)C1=O:

C2-C3-C4-C5 angle (degrees)	torsional energy (kJ/mol)
0	16
15	13
30	7
45	2
60	0
75	3
90	11
105	19
120	24
135	24
150	20
165	15
180	11
195	12
210	14
225	17
240	17
255	13
270	8
285	3
300	2
315	5
330	11
345	15

Sc1cnc[nH]1:

H7-S1-C2-C3 angle (degrees)	torsional energy (kJ/mol)
0	13
15	12
30	10
45	7
60	4
75	2
90	0
105	0
120	2
135	5
150	10
165	15
180	17
195	15
210	10
225	5
240	2
255	0
270	0
285	2
300	4
315	7
330	10
345	12

N#Cc1ccc(CCF)cc1:

C5-C6-C7-C8 angle (degrees)	torsional energy (kJ/mol)
0	5
15	4
30	3
45	3
60	1
75	0
90	0
105	0
120	1
135	3
150	3
165	4
180	5
195	4
210	3
225	3
240	1
255	0
270	0
285	0
300	1
315	3
330	3
345	4